Calculated reaction energies (gas phase, 298.15 K, ±0.6 kcal/mol)

| reaction | type | ΔH (kcal/mol) |
| --- | --- | --- |
| FC(F)C=CC1CCC1 + C → C=CC1CCC1 + CC(F)F | exchange of groups with methane | 2.3 |
| FC(F)C=CC1CCC1 + O → OC(CC(F)F)C1CCC1 | addition of water to the C=C bond | -12.7 |
| NCc1cocc1CN + C → CN + Cc1cocc1CN | exchange of groups with methane | 5.4 |
| NCc1cocc1CN + ClCl → NCc1cocc1C(N)Cl + Cl | chlorination of a saturated carbon | -35.9 |